Bond dissociation enthalpies (calculated, gas phase, 298.15 K, some bonds left out, ±2 kJ/mol)

NC(C(=O)NCBr)C1CC1

| bond | radicals formed | bond dissociation enthalpy (kJ/mol) |
| --- | --- | --- |
| C-N | [NH2] (amino radical) + O=C([CH]C1CC1)NCBr | 340.4 |
| C-C | N[CH]C1CC1 + O=[C]NCBr | 353.0 |
| C-N | NC([C]=O)C1CC1 + [NH]CBr | 415.5 |
| C-N | [NH]C(=O)C(N)C1CC1 + [CH2]Br | 413.6 |
| C-Br | [CH2]NC(=O)C(N)C1CC1 + [Br] (bromine atom) | 269.6 |
| C-C | N[CH]C(=O)NCBr + [CH]1CC1 | 363.7 |
| N-H | [NH]C(C(=O)NCBr)C1CC1 + [H] (hydrogen atom) | 424.5 |
| C-H | N[C](C(=O)NCBr)C1CC1 + [H] (hydrogen atom) | 334.4 |
| N-H | NC(C(=O)[N]CBr)C1CC1 + [H] (hydrogen atom) | 471.3 |
| C-H | NC(C(=O)N[CH]Br)C1CC1 + [H] (hydrogen atom) | 400.0 |
| C-H | NC([C]1CC1)C(=O)NCBr + [H] (hydrogen atom) | 450.1 |
| C-H | NC(C(=O)NCBr)C1[CH]C1 + [H] (hydrogen atom) | 458.7 |

c1cc2c(s1)C1NCCCC1OC2

| bond | radicals formed | bond dissociation enthalpy (kJ/mol) |
| --- | --- | --- |
| C-H | [c]1cc2c(s1)C1NCCCC1OC2 + [H] (hydrogen atom) | 491.0 |
| C-H | [c]1csc2c1COC1CCCNC21 + [H] (hydrogen atom) | 482.5 |
| C-H | c1cc2c(s1)[C]1NCCCC1OC2 + [H] (hydrogen atom) | 333.1 |
| N-H | c1cc2c(s1)C1[N]CCCC1OC2 + [H] (hydrogen atom) | 401.9 |
| C-H | [CH]1CCC2OCc3ccsc3C2N1 + [H] (hydrogen atom) | 392.7 |
| C-H | [CH]1CNC2c3sccc3COC2C1 + [H] (hydrogen atom) | 417.4 |
| C-H | [CH]1CCNC2c3sccc3COC12 + [H] (hydrogen atom) | 420.5 |
| C-H | c1cc2c(s1)C1NCCC[C]1OC2 + [H] (hydrogen atom) | 404.2 |
| C-H | [CH]1OC2CCCNC2c2sccc21 + [H] (hydrogen atom) | 351.8 |

CC(N)CS(C)(=O)=O

| bond | radicals formed | bond dissociation enthalpy (kJ/mol) |
| --- | --- | --- |
| C-C | [CH3] (methyl radical) + CS(=O)(=O)C[CH]N | 334.1 |
| C-N | C[CH]CS(C)(=O)=O + [NH2] (amino radical) | 356.3 |
| C-C | C[CH]N + [CH2]S(C)(=O)=O | 363.8 |
| C-S | [CH2]C(C)N + C[S](=O)=O | 308.4 |
| C-S | CC(N)C[S](=O)=O + [CH3] (methyl radical) | 300.9 |
| C-H | [CH2]C(N)CS(C)(=O)=O + [H] (hydrogen atom) | 431.7 |
| C-H | C[C](N)CS(C)(=O)=O + [H] (hydrogen atom) | 370.0 |
| N-H | CC([NH])CS(C)(=O)=O + [H] (hydrogen atom) | 421.8 |
| C-H | CC(N)[CH]S(C)(=O)=O + [H] (hydrogen atom) | 420.2 |
| C-H | [CH2]S(=O)(=O)CC(C)N + [H] (hydrogen atom) | 436.5 |

C=CC(N)C(=O)OCC(C)(C)C

| bond | radicals formed | bond dissociation enthalpy (kJ/mol) |
| --- | --- | --- |
| C-C | [CH]=C (vinyl radical) + CC(C)(C)COC(=O)[CH]N | 339.2 |
| C-N | C=C[CH]C(=O)OCC(C)(C)C + [NH2] (amino radical) | 283.6 |
| C-C | C=C[CH]N + CC(C)(C)CO[C]=O | 295.9 |
| C-O | C=CC(N)[C]=O + CC(C)(C)C[O] | 414.1 |
| C-C | [CH2]OC(=O)C(N)C=C + C[C](C)C (tert-butyl radical) | 370.6 |
| C-C | C=CC(N)C(=O)OC[C](C)C + [CH3] (methyl radical) | 368.5 |
| C-H | [CH]=CC(N)C(=O)OCC(C)(C)C + [H] (hydrogen atom) | 467.7 |
| C-H | C=[C]C(N)C(=O)OCC(C)(C)C + [H] (hydrogen atom) | 460.6 |
| C-H | C=C[C](N)C(=O)OCC(C)(C)C + [H] (hydrogen atom) | 297.3 |
| N-H | C=CC([NH])C(=O)OCC(C)(C)C + [H] (hydrogen atom) | 425.5 |
| C-H | C=CC(N)C(=O)O[CH]C(C)(C)C + [H] (hydrogen atom) | 416.1 |
| C-H | [CH2]C(C)(C)COC(=O)C(N)C=C + [H] (hydrogen atom) | 430.0 |

NNC1COc2nn(CC=NO)nc2C1

| bond | radicals formed | bond dissociation enthalpy (kJ/mol) |
| --- | --- | --- |
| N-N | [NH2] (amino radical) + [NH]C1COc2nn(CC=NO)nc2C1 | 274.1 |
| C-N | [NH]N + ON=CCn1nc2c(n1)OC[CH]C2 | 285.8 |
| C-N | NNC1COC2=N[N]N=C2C1 + [CH2]C=NO | 294.1 |
| C-C | [CH2]n1nc2c(n1)OCC(NN)C2 + [CH]=NO | 366.3 |
| N-O | [N]=CCn1nc2c(n1)OCC(NN)C2 + [OH] (hydroxyl radical) | 259.8 |
| N-H | [NH]NC1COc2nn(CC=NO)nc2C1 + [H] (hydrogen atom) | 341.6 |
| N-H | N[N]C1COc2nn(CC=NO)nc2C1 + [H] (hydrogen atom) | 334.8 |
| C-H | NN[C]1COc2nn(CC=NO)nc2C1 + [H] (hydrogen atom) | 391.3 |
| C-H | NNC1[CH]Oc2nn(CC=NO)nc2C1 + [H] (hydrogen atom) | 407.8 |
| C-H | NNC1COc2nn([CH]C=NO)nc2C1 + [H] (hydrogen atom) | 335.3 |
| C-H | NNC1COc2nn(C[C]=NO)nc2C1 + [H] (hydrogen atom) | 444.7 |
| O-H | NNC1COc2nn(CC=N[O])nc2C1 + [H] (hydrogen atom) | 356.1 |
| C-H | NNC1[CH]c2nn(CC=NO)nc2OC1 + [H] (hydrogen atom) | 375.2 |

C=CCOC(=O)COC(C)=O

| bond | radicals formed | bond dissociation enthalpy (kJ/mol) |
| --- | --- | --- |
| C-C | [CH]=C (vinyl radical) + [CH2]OC(=O)COC(C)=O | 418.5 |
| C-O | [CH2]C=C (allyl radical) + CC(=O)OCC([O])=O | 318.4 |
| C-O | C=CC[O] + CC(=O)OC[C]=O | 420.3 |
| C-C | C=CCO[C]=O + [CH2]OC(C)=O | 380.4 |
| C-O | [CH2]C(=O)OCC=C + CC([O])=O | 347.6 |
| C-O | C=CCOC(=O)C[O] + C[C]=O (acetyl radical) | 425.9 |
| C-C | C=CCOC(=O)CO[C]=O + [CH3] (methyl radical) | 402.9 |
| C-H | [CH]=CCOC(=O)COC(C)=O + [H] (hydrogen atom) | 465.8 |
| C-H | C=[C]COC(=O)COC(C)=O + [H] (hydrogen atom) | 455.4 |
| C-H | C=C[CH]OC(=O)COC(C)=O + [H] (hydrogen atom) | 350.8 |
| C-H | C=CCOC(=O)[CH]OC(C)=O + [H] (hydrogen atom) | 390.6 |
| C-H | [CH2]C(=O)OCC(=O)OCC=C + [H] (hydrogen atom) | 413.4 |